Reaction energies (computed, isolated molecules, 298.15 K, machine-learned potential, ±0.7 kcal/mol):

| reaction | type | ΔH (kcal/mol) | Gibbs energy of reaction (kcal/mol) |
| --- | --- | --- | --- |
| Cc1cc(S(N)(=O)=O)c(C)s1 + FCCl -> Cc1sc(C(F)Cl)cc1S(N)(=O)=O + methane, C | reverse of the exchange of groups with methane | -3.5 | -0.7 |
| Cc1sc(C(O)F)cc1S(N)(=O)=O + hydrogen chloride, Cl -> Cc1sc(C(F)Cl)cc1S(N)(=O)=O + water, O | reverse of the exchange of chlorine for hydroxyl | 3.9 | 3.3 |
| N#Cc1cc(CN)c([N+](=O)[O-])cn1 + water, O -> N#Cc1cc(CN)ccn1 + nitric acid, O[N+](=O)[O-] | reverse of the nitration of the aromatic ring with nitric acid | 25.0 | 23.2 |
| NCc1ccnc(C(N)=O)c1 -> N#Cc1cc(CN)ccn1 + water, O | reverse of the addition of water to the C≡N bond | 24.5 | 13.1 |
| C=Cc1cnncn1 + carbon dioxide, O=C=O -> C=Cc1cnnc(C(=O)O)n1 | reverse of the loss of carbon dioxide | 8.5 | 19.4 |
| O=C(O)c1nncc(C(Br)CBr)n1 -> C=Cc1cnnc(C(=O)O)n1 + bromine, BrBr | reverse of the addition of bromine to the C=C bond | 24.1 | 12.5 |